Bond strengths of c1n[nH]c2c1CCCO2, calculated (isolated molecules, 298.15 K, ±2 kJ/mol)

bond: radicals formed; bond dissociation enthalpy (kJ/mol)
C-H: [c]1n[nH]c2c1CCCO2 + [H] (hydrogen atom); 486
N-H: C1=N[N]C2=C1CCCO2 + [H] (hydrogen atom); 404
C-H: [CH]1CCOc2[nH]ncc21 + [H] (hydrogen atom); 373
C-H: [CH]1COc2[nH]ncc2C1 + [H] (hydrogen atom); 419
C-H: [CH]1CCc2cn[nH]c2O1 + [H] (hydrogen atom); 406